A relaxed molecule: calculated positions (Å); atoms in the order of the SMILES, hydrogens last

## [N-]=[N+]=C/C=C\C=O

N1: at (1.852, 2.564, 1.613)
N2: at (1.136, 1.777, 1.226)
C3: at (0.300, 0.866, 0.782)
C4: at (0.666, 0.118, -0.371)
C5: at (-0.079, -0.858, -0.950)
C6: at (-1.381, -1.289, -0.462)
O7: at (-1.954, -0.825, 0.510)
H8: at (-0.617, 0.744, 1.331)
H9: at (1.625, 0.361, -0.812)
H10: at (0.308, -1.357, -1.826)
H11: at (-1.854, -2.099, -1.040)

Bonds of each atom but hydrogen, with their lengths:
N1: N2 1.132
N2: N1 1.132, C3 1.314
C3: N2 1.314, C4 1.422, H8 1.076
C4: C3 1.422, C5 1.358, H9 1.083
C5: C4 1.358, C6 1.456, H10 1.080
C6: C5 1.456, O7 1.220, H11 1.102
O7: C6 1.220

Angles: N1–N2–C3 180°, N2–C3–C4 118°, C3–C4–C5 126°, C4–C5–C6 124°, C5–C6–O7 125°

C4=C5 Z: C3 and C6 on the same side